Calculated conformers (gas phase, atoms numbered as in the SMILES, hydrogens last, machine-learned potential, ±0.4 kJ/mol)

c1ccc(C[C@H]2N[C@@H]2[C@H]2CO2)cc1:

conformer,shape,relative energy (kJ/mol)
1,C3-C4-C5-C6 -84°; C4-C5-C6-N7 -156°; N7-C8-C9-C10 -119°,0.00
2,C3-C4-C5-C6 -80°; C4-C5-C6-N7 -154°; N7-C8-C9-C10 -118°,0.04
3,C3-C4-C5-C6 -75°; C4-C5-C6-N7 83°; N7-C8-C9-C10 -116°,1.40
4,C3-C4-C5-C6 -90°; C4-C5-C6-N7 -38°; N7-C8-C9-C10 122°,2.01

CC(=O)Nc1nc[nH]n1:

conformer,shape,relative energy (kJ/mol)
1,C1-C2-N4-C5 -1°; C2-N4-C5-N6 -179°,0.00
2,C1-C2-N4-C5 178°; C2-N4-C5-N6 -180°,11.41
3,C1-C2-N4-C5 179°; C2-N4-C5-N6 -3°,18.39

15
CC(=O)Nc1nc[nH]n1 conformer 1, 0.00 kJ/mol
C 2.073 0.735 0.473
C 0.987 0.910 1.492
O 1.164 1.440 2.569
N -0.277 0.440 1.183
C -0.764 -0.178 0.051
N -2.079 -0.531 0.015
C -2.193 -1.076 -1.178
N -1.017 -1.050 -1.813
N -0.066 -0.469 -1.033
H 2.983 1.153 0.887
H 2.208 -0.317 0.234
H 1.810 1.234 -0.457
H -0.963 0.585 1.907
H -3.089 -1.490 -1.605
H -0.776 -1.385 -2.727

15
CC(=O)Nc1nc[nH]n1 conformer 2, 11.41 kJ/mol
C 0.994 -1.179 2.473
C 0.272 -1.123 1.147
O -0.261 -2.086 0.651
N 0.304 0.119 0.549
C -0.233 0.479 -0.674
N -0.088 1.770 -1.085
C -0.703 1.762 -2.250
N -1.180 0.541 -2.509
N -0.888 -0.319 -1.496
H 1.976 -1.621 2.313
H 0.436 -1.828 3.140
H 1.122 -0.201 2.932
H 0.757 0.876 1.029
H -0.819 2.601 -2.914
H -1.691 0.209 -3.305

15
CC(=O)Nc1nc[nH]n1 conformer 3, 18.39 kJ/mol
C -1.543 0.083 -2.467
C -1.164 -0.377 -1.078
O -1.802 -1.196 -0.464
N -0.038 0.256 -0.585
C 0.561 0.092 0.653
N 0.104 -0.698 1.655
C 1.012 -0.503 2.593
N 1.949 0.353 2.170
N 1.679 0.757 0.905
H -0.695 0.456 -3.038
H -2.000 -0.750 -2.990
H -2.281 0.880 -2.381
H 0.438 0.904 -1.186
H 1.019 -0.956 3.569
H 2.761 0.701 2.645

C[C@H](c1cnon1)[C@H]1CC[C@H](F)c2ccnc(OC(F)(F)F)c21:

conformer,shape,relative energy (kJ/mol)
1,C1-C2-C3-C4 162°; C1-C2-C8-C9 60°; N16-C17-O18-C19 7°; C17-O18-C19-F20 58°,0.00
2,C1-C2-C3-C4 -58°; C1-C2-C8-C9 178°; N16-C17-O18-C19 8°; C17-O18-C19-F20 58°,2.76
3,C1-C2-C3-C4 -29°; C1-C2-C8-C9 60°; N16-C17-O18-C19 3°; C17-O18-C19-F20 -63°,5.46
4,C1-C2-C3-C4 114°; C1-C2-C8-C9 178°; N16-C17-O18-C19 11°; C17-O18-C19-F20 -67°,9.49

C[C@H](c1cnon1)[C@H]1CC[C@@H](F)c2ccnc(OC(F)(F)F)c21:

conformer,shape,relative energy (kJ/mol)
1,C1-C2-C3-C4 160°; C1-C2-C8-C9 64°; N16-C17-O18-C19 -1°; C17-O18-C19-F20 63°,0.00
2,C1-C2-C3-C4 -35°; C1-C2-C8-C9 56°; N16-C17-O18-C19 6°; C17-O18-C19-F20 -65°,6.70
3,C1-C2-C3-C4 -30°; C1-C2-C8-C9 77°; N16-C17-O18-C19 1°; C17-O18-C19-F20 61°,7.06
4,C1-C2-C3-C4 -55°; C1-C2-C8-C9 -180°; N16-C17-O18-C19 3°; C17-O18-C19-F20 178°,7.51
5,C1-C2-C3-C4 -64°; C1-C2-C8-C9 45°; N16-C17-O18-C19 4°; C17-O18-C19-F20 -65°,8.46

C[C@H](c1cnon1)[C@@H]1CC[C@H](F)c2ccnc(OC(F)(F)F)c21:

conformer,shape,relative energy (kJ/mol)
1,C1-C2-C3-C4 155°; C1-C2-C8-C9 54°; N16-C17-O18-C19 0°; C17-O18-C19-F20 -62°,0.00
2,C1-C2-C3-C4 164°; C1-C2-C8-C9 69°; N16-C17-O18-C19 -2°; C17-O18-C19-F20 63°,2.48
3,C1-C2-C3-C4 -47°; C1-C2-C8-C9 -52°; N16-C17-O18-C19 1°; C17-O18-C19-F20 -63°,4.36
4,C1-C2-C3-C4 -59°; C1-C2-C8-C9 -151°; N16-C17-O18-C19 -13°; C17-O18-C19-F20 -56°,6.98
5,C1-C2-C3-C4 -61°; C1-C2-C8-C9 -159°; N16-C17-O18-C19 -8°; C17-O18-C19-F20 -176°,7.01

C[C@H](c1cnon1)[C@@H]1CC[C@@H](F)c2ccnc(OC(F)(F)F)c21:

conformer,shape,relative energy (kJ/mol)
1,C1-C2-C3-C4 161°; C1-C2-C8-C9 66°; N16-C17-O18-C19 0°; C17-O18-C19-F20 -62°,0.00
2,C1-C2-C3-C4 -46°; C1-C2-C8-C9 -166°; N16-C17-O18-C19 -12°; C17-O18-C19-F20 -175°,1.62
3,C1-C2-C3-C4 -44°; C1-C2-C8-C9 -56°; N16-C17-O18-C19 -1°; C17-O18-C19-F20 62°,2.52
4,C1-C2-C3-C4 -16°; C1-C2-C8-C9 73°; N16-C17-O18-C19 0°; C17-O18-C19-F20 -180°,5.00